Enthalpies of homolysis (calculated, gas phase, 298.15 K, ±2 kJ/mol)

CCc1ccncc1C(=O)O:

bond	radicals formed	enthalpy of homolysis (kJ/mol)
C-C	methyl radical ([CH3]) + [CH2]c1ccncc1C(=O)O	329
C-H	C[CH]c1ccncc1C(=O)O + hydrogen atom ([H])	369
C-H	[CH2]Cc1ccncc1C(=O)O + hydrogen atom ([H])	427
C-C	ethyl radical ([CH2]C) + O=C(O)c1[c]ccnc1	429
C-C	CCc1[c]cncc1 + O=[C]O	440
C-H	CCc1c[c]ncc1C(=O)O + hydrogen atom ([H])	450
C-H	CCc1ccn[c]c1C(=O)O + hydrogen atom ([H])	451
C-O	CCc1ccncc1[C]=O + hydroxyl radical ([OH])	452
O-H	CCc1ccncc1C([O])=O + hydrogen atom ([H])	457
C-H	CCc1[c]cncc1C(=O)O + hydrogen atom ([H])	474

CCc1ccncc1C(=O)OC:

bond	radicals formed	enthalpy of homolysis (kJ/mol)
C-C	methyl radical ([CH3]) + [CH2]c1ccncc1C(=O)OC	330
C-O	CCc1ccncc1C([O])=O + methyl radical ([CH3])	366
C-H	C[CH]c1ccncc1C(=O)OC + hydrogen atom ([H])	370
C-O	CCc1ccncc1[C]=O + methoxy radical (C[O])	415
C-H	[CH2]OC(=O)c1cnccc1CC + hydrogen atom ([H])	416
C-H	[CH2]Cc1ccncc1C(=O)OC + hydrogen atom ([H])	427
C-C	ethyl radical ([CH2]C) + COC(=O)c1[c]ccnc1	428
C-C	CCc1[c]cncc1 + CO[C]=O	444
C-H	CCc1c[c]ncc1C(=O)OC + hydrogen atom ([H])	450
C-H	CCc1ccn[c]c1C(=O)OC + hydrogen atom ([H])	450
C-H	CCc1[c]cncc1C(=O)OC + hydrogen atom ([H])	474

CCc1ccncc1C(F)(F)F:

bond	radicals formed	enthalpy of homolysis (kJ/mol)
C-C	methyl radical ([CH3]) + [CH2]c1ccncc1C(F)(F)F	330
C-H	C[CH]c1ccncc1C(F)(F)F + hydrogen atom ([H])	369
C-H	[CH2]Cc1ccncc1C(F)(F)F + hydrogen atom ([H])	428
C-C	ethyl radical ([CH2]C) + FC(F)(F)c1[c]ccnc1	433
C-H	CCc1c[c]ncc1C(F)(F)F + hydrogen atom ([H])	451
C-H	CCc1ccn[c]c1C(F)(F)F + hydrogen atom ([H])	452
C-C	CCc1[c]cncc1 + F[C](F)F	457
C-H	CCc1[c]cncc1C(F)(F)F + hydrogen atom ([H])	475
C-F	CCc1ccncc1[C](F)F + fluorine atom ([F])	503

CCc1ccncc1C(N)=O:

bond	radicals formed	enthalpy of homolysis (kJ/mol)
C-C	methyl radical ([CH3]) + [CH2]c1ccncc1C(N)=O	331
C-H	C[CH]c1ccncc1C(N)=O + hydrogen atom ([H])	370
C-N	CCc1ccncc1[C]=O + amino radical ([NH2])	409
C-C	CCc1[c]cncc1 + N[C]=O	418
C-C	ethyl radical ([CH2]C) + NC(=O)c1[c]ccnc1	421
C-H	[CH2]Cc1ccncc1C(N)=O + hydrogen atom ([H])	427
C-H	CCc1ccn[c]c1C(N)=O + hydrogen atom ([H])	439
C-H	CCc1c[c]ncc1C(N)=O + hydrogen atom ([H])	450
N-H	CCc1ccncc1C([NH])=O + hydrogen atom ([H])	466
C-H	CCc1[c]cncc1C(N)=O + hydrogen atom ([H])	474

CCc1ccncc1C1CC1:

bond	radicals formed	enthalpy of homolysis (kJ/mol)
C-C	methyl radical ([CH3]) + [CH2]c1ccncc1C1CC1	327
C-H	C[CH]c1ccncc1C1CC1 + hydrogen atom ([H])	367
C-H	CCc1ccncc1[C]1CC1 + hydrogen atom ([H])	405
C-C	ethyl radical ([CH2]C) + [c]1ccncc1C1CC1	422
C-H	[CH2]Cc1ccncc1C1CC1 + hydrogen atom ([H])	424
C-H	CCc1ccn[c]c1C1CC1 + hydrogen atom ([H])	443
C-H	CCc1c[c]ncc1C1CC1 + hydrogen atom ([H])	449
C-H	CCc1ccncc1C1[CH]C1 + hydrogen atom ([H])	455
C-C	CCc1[c]cncc1 + [CH]1CC1	469
C-H	CCc1[c]cncc1C1CC1 + hydrogen atom ([H])	471

CCc1ccncc1C=O:

bond	radicals formed	enthalpy of homolysis (kJ/mol)
C-C	methyl radical ([CH3]) + [CH2]c1ccncc1C=O	327
C-H	C[CH]c1ccncc1C=O + hydrogen atom ([H])	366
C-H	CCc1ccncc1[C]=O + hydrogen atom ([H])	378
C-C	CCc1[c]cncc1 + formyl radical ([CH]=O)	410
C-H	[CH2]Cc1ccncc1C=O + hydrogen atom ([H])	427
C-C	ethyl radical ([CH2]C) + O=Cc1[c]ccnc1	431
C-H	CCc1ccn[c]c1C=O + hydrogen atom ([H])	448
C-H	CCc1c[c]ncc1C=O + hydrogen atom ([H])	450
C-H	CCc1[c]cncc1C=O + hydrogen atom ([H])	474

CCc1ccncc1CC:

bond	radicals formed	enthalpy of homolysis (kJ/mol)
C-C	[CH2]c1cnccc1CC + methyl radical ([CH3])	324
C-C	methyl radical ([CH3]) + [CH2]c1ccncc1CC	327
C-H	C[CH]c1ccncc1CC + hydrogen atom ([H])	368
C-H	C[CH]c1cnccc1CC + hydrogen atom ([H])	368
C-H	[CH2]Cc1cnccc1CC + hydrogen atom ([H])	424
C-C	ethyl radical ([CH2]C) + CCc1[c]ccnc1	424
C-H	[CH2]Cc1ccncc1CC + hydrogen atom ([H])	425
C-C	CCc1[c]cncc1 + ethyl radical ([CH2]C)	427
C-H	CCc1[c]nccc1CC + hydrogen atom ([H])	447
C-H	CCc1c[c]ncc1CC + hydrogen atom ([H])	449
C-H	CCc1[c]cncc1CC + hydrogen atom ([H])	471

CCc1ccncc1CN:

bond	radicals formed	enthalpy of homolysis (kJ/mol)
C-N	[CH2]c1cnccc1CC + amino radical ([NH2])	307
C-C	methyl radical ([CH3]) + [CH2]c1ccncc1CN	328
C-H	CCc1ccncc1[CH]N + hydrogen atom ([H])	339
C-H	C[CH]c1ccncc1CN + hydrogen atom ([H])	368
C-C	CCc1[c]cncc1 + [CH2]N	400
N-H	CCc1ccncc1C[NH] + hydrogen atom ([H])	421
C-C	ethyl radical ([CH2]C) + NCc1[c]ccnc1	427
C-H	[CH2]Cc1ccncc1CN + hydrogen atom ([H])	427
C-H	CCc1ccn[c]c1CN + hydrogen atom ([H])	447
C-H	CCc1c[c]ncc1CN + hydrogen atom ([H])	449
C-H	CCc1[c]cncc1CN + hydrogen atom ([H])	472